Computed bond dissociation enthalpies (gas phase, 298.15 K, some bonds left out, ±2 kJ/mol)

CC(=O)NC[SiH2]OC(C)=O

| bond | radicals formed | bond dissociation enthalpy (kJ/mol) |
| --- | --- | --- |
| O-Si | CC(=O)NC[SiH2] + CC([O])=O | 505 |
| C-O | CC(=O)NC[SiH2][O] + C[C]=O | 468 |
| N-H | CC(=O)[N]C[SiH2]OC(C)=O + [H] | 434 |
| C-H | [CH2]C(=O)NC[SiH2]OC(C)=O + [H] | 412 |
| C-H | [CH2]C(=O)O[SiH2]CNC(C)=O + [H] | 412 |
| C-C | CC(=O)NC[SiH2]O[C]=O + [CH3] | 403 |
| C-N | C[C]=O + CC(=O)O[SiH2]C[NH] | 400 |
| Si-H | CC(=O)NC[SiH]OC(C)=O + [H] | 396 |
| C-N | CC([NH])=O + [CH2][SiH2]OC(C)=O | 387 |
| C-C | [CH3] + CC(=O)O[SiH2]CN[C]=O | 371 |
| C-H | CC(=O)N[CH][SiH2]OC(C)=O + [H] | 358 |
| C-Si | [CH2]NC(C)=O + CC(=O)O[SiH2] | 352 |

CCCSCC(=O)OC

| bond | radicals formed | bond dissociation enthalpy (kJ/mol) |
| --- | --- | --- |
| C-H | [CH2]CCSCC(=O)OC + [H] | 425 |
| C-O | CCCSC[C]=O + C[O] | 418 |
| C-H | [CH2]OC(=O)CSCCC + [H] | 416 |
| C-H | C[CH]CSCC(=O)OC + [H] | 405 |
| C-H | CC[CH]SCC(=O)OC + [H] | 394 |
| C-C | [CH3] + [CH2]CSCC(=O)OC | 374 |
| C-H | CCCS[CH]C(=O)OC + [H] | 359 |
| C-C | [CH2]SCCC + CO[C]=O | 355 |
| C-C | [CH2]C + [CH2]SCC(=O)OC | 345 |
| C-S | [CH2]CC + COC(=O)C[S] | 315 |
| C-S | CCC[S] + [CH2]C(=O)OC | 288 |